**Calculated bonds broken and formed (gas phase, 298.15 K, bond dissociation enthalpies in kJ/mol, ±3 kJ/mol)**

C#Cc1cc(C(C)(C)C)cc(NC(C)=O)n1 + Br (hydrogen bromide) -> CC(=O)Br + C#Cc1cc(C(C)(C)C)cc(N)n1: ΔH 44 kJ/mol
  broken: C-N in C#Cc1cc(C(C)(C)C)cc(NC(C)=O)n1 368, Br-H in Br (hydrogen bromide) 365
  formed: C-Br in CC(=O)Br 290, N-H in C#Cc1cc(C(C)(C)C)cc(N)n1 399